Isomers of C11H7N5O5S2 (calculated, isolated molecules, 298.15 K, machine-learned potential, ±0.04 eV)

isomer,enthalpy above the lowest of these (eV)
O=S(=O)(c1ccnnc1)c1ccnc(S(=O)(=O)c2conn2)c1,2.822
O=C(Oc1ccccc1)c1nnc(S(=O)(=O)Nc2cnsn2)o1,0.000